# Geometry and vibrations, calculated (isolated molecules, Å, at the energy minimum)

## C(=N/c1cccc2c[nH]cc12)/[C@@H]1CCC[C@@H]2NCNC[C@H]12, C17H22N4

43
C17H22N4
C -2.33 0.23 0.48
H 0.43 0.18 -1.91
H 3.77 1.53 1.22
H 1.77 -1.56 -0.64
C 1.97 -0.99 2.63
H 1.79 0.02 3.01
H 2.18 -1.63 3.49
H 3.58 1.85 -1.17
N 1.46 1.76 -1.04
H -2.80 -0.95 2.18
H 2.17 0.14 -2.22
H -2.70 1.74 -3.79
C -3.02 -0.76 1.14
C -3.75 0.19 -2.85
H 4.06 -0.60 2.21
H -5.11 -1.92 -1.32
H -1.43 2.18 -1.68
C -0.16 0.70 1.15
C 1.62 -0.54 -0.26
H 0.92 -2.51 1.54
C 2.75 2.07 -0.45
C 3.18 -0.98 1.70
N -2.84 1.20 -2.96
H -0.13 -1.53 2.56
C -2.17 1.41 -1.79
N 2.90 1.27 0.76
C -3.67 -0.30 -1.55
N -1.38 1.06 1.11
C -4.02 -1.53 0.47
H -4.37 -0.11 -3.68
H 3.40 -2.00 1.39
H 3.74 -0.36 -0.28
C 2.93 -0.15 0.44
C 0.74 -1.49 1.89
C 0.40 -0.62 0.67
H -4.53 -2.30 1.03
H -0.39 -1.12 0.11
C 1.40 0.37 -1.47
H 1.30 2.37 -1.83
H 2.79 3.12 -0.19
C -4.35 -1.32 -0.84
H 0.54 1.39 1.61
C -2.66 0.48 -0.88

Vibrational wavenumbers, cm⁻¹: 22, 37, 57, 74, 101, 158, 170, 185, 210, 239, 265, 289, 316, 330, 352, 389, 396, 441, 453, 465, 505, 538, 545, 555, 567, 580, 619, 634, 639, 648, 666, 699, 728, 737, 765, 771, 793, 809, 846, 852, 860, 879, 891, 914, 920, 938, 955, 966, 974, 992, 1014, 1025, 1034, 1041, 1055, 1082, 1084, 1103, 1117, 1124, 1134, 1152, 1169, 1179, 1186, 1202, 1223, 1234, 1253, 1262, 1278, 1294, 1304, 1311, 1318, 1333, 1348, 1362, 1376, 1382, 1384, 1387, 1401, 1408, 1410, 1430, 1438, 1456, 1472, 1474, 1481, 1492, 1497, 1498, 1503, 1505, 1523, 1568, 1591, 1669, 1699, 2844, 2905, 2935, 3011, 3015, 3020, 3046, 3052, 3061, 3071, 3078, 3090, 3093, 3163, 3175, 3187, 3199, 3273, 3275, 3511, 3536, 3679
Zero-point energy: 234.8 kcal/mol
Entropy at 298.15 K (vibrations below 60 cm^-1 counted as 60): 544.2 J/(mol K)
Rotational constants (GHz): 0.590, 0.224, 0.182

## C(=N/c1cccc2c[nH]cc12)/[C@@H]1CCC[C@H]2NCNC[C@@H]12, C17H22N4

43
C17H22N4
C 0.63 2.22 0.11
C -0.85 3.10 -1.62
C 1.38 2.50 -2.24
H 0.36 -3.31 -1.36
H 1.78 -2.42 0.38
H -2.87 -3.32 1.33
H -3.22 -0.90 0.86
C -0.59 2.72 -0.27
C 1.24 -1.46 0.30
H -2.29 0.82 2.38
H -1.36 2.82 0.48
H 2.79 2.43 -3.99
N 0.71 -1.24 -1.03
H -0.88 0.23 0.42
C -2.82 -1.21 1.83
H 0.70 0.67 3.02
H 1.45 -1.08 -1.70
H -0.43 -3.53 0.92
C 2.55 2.28 -2.96
C -0.93 -2.56 0.84
C 0.10 2.99 -2.60
H -3.68 -1.26 2.51
H -1.83 3.49 -1.86
H -0.12 3.29 -3.61
H -1.87 -2.90 2.73
C 0.40 0.87 1.99
C -1.82 -0.17 2.32
H 4.43 1.59 -2.32
C -0.59 -0.10 1.42
C 0.08 -1.49 1.29
H 1.94 -0.66 0.55
H -0.47 -2.19 -2.46
N 0.96 1.87 1.43
C -2.17 -2.58 1.72
C 1.65 2.13 -0.88
N 3.48 1.81 -2.08
H 3.57 1.37 0.01
H 0.46 -1.78 2.28
N -1.32 -2.42 -0.57
H -1.85 -1.57 -0.69
C -0.15 -2.34 -1.43
C 2.97 1.70 -0.81
H -1.51 -0.43 3.34

Vibrational wavenumbers, cm⁻¹: 19, 30, 48, 78, 102, 151, 163, 182, 214, 246, 262, 296, 323, 340, 361, 373, 408, 430, 463, 476, 491, 522, 546, 550, 563, 574, 612, 630, 640, 648, 663, 670, 725, 730, 768, 772, 808, 825, 843, 845, 856, 875, 883, 912, 914, 939, 940, 955, 959, 967, 1013, 1031, 1048, 1057, 1073, 1080, 1084, 1100, 1111, 1128, 1135, 1154, 1166, 1178, 1183, 1193, 1234, 1237, 1251, 1254, 1278, 1283, 1304, 1308, 1324, 1328, 1342, 1362, 1367, 1378, 1380, 1388, 1394, 1402, 1408, 1423, 1424, 1458, 1466, 1474, 1481, 1488, 1497, 1498, 1504, 1511, 1516, 1568, 1592, 1671, 1701, 2927, 2944, 2998, 3005, 3011, 3025, 3031, 3060, 3065, 3077, 3084, 3089, 3092, 3097, 3173, 3184, 3200, 3272, 3277, 3511, 3537, 3677
Zero-point energy: 234.7 kcal/mol
Entropy at 298.15 K (vibrations below 60 cm^-1 counted as 60): 543.8 J/(mol K)
Rotational constants (GHz): 0.560, 0.234, 0.212

## C(=N\c1cccc2c[nH]cc12)/[C@@H]1CCC[C@@H]2NCNC[C@H]12, C17H22N4

43
C17H22N4
N -4.47 -1.03 -0.17
H 4.02 -3.26 -0.21
C -1.75 -1.33 0.72
C 0.34 0.05 -0.87
N 1.27 0.44 -0.09
H -2.74 3.14 0.79
H 0.53 -0.73 -1.62
C -4.08 -1.80 1.00
H -4.52 -1.67 -0.95
H -0.76 -1.78 0.65
N 5.22 2.18 -0.15
C -1.20 1.78 0.14
H -2.54 -2.96 1.65
C 3.88 1.97 -0.13
H -3.74 0.37 -1.51
N -2.75 -2.38 0.85
H 3.17 2.78 -0.09
H -4.66 1.57 0.39
C 2.66 -1.57 -0.18
H -4.80 -2.61 1.14
H -1.27 0.97 -1.83
C -1.05 0.61 -0.82
C 3.96 -2.18 -0.21
C 4.99 -0.02 -0.20
C -3.49 0.01 -0.50
C 2.52 -0.21 -0.17
H -0.49 2.56 -0.13
H 6.07 -1.91 -0.24
H -2.00 -1.25 -1.37
C 3.69 0.60 -0.16
H -0.94 1.47 1.15
C 5.92 1.01 -0.19
H 5.65 3.09 -0.13
H -2.85 2.69 -0.90
H -4.15 -1.14 1.87
C -3.63 1.20 0.44
H -1.73 -0.66 1.60
H 1.78 -2.20 -0.14
C -2.05 -0.53 -0.55
C -2.63 2.30 0.10
H 6.99 1.00 -0.21
C 5.10 -1.44 -0.22
H -3.46 0.89 1.48

Vibrational wavenumbers, cm⁻¹: 16, 36, 53, 78, 116, 156, 173, 196, 199, 226, 251, 259, 304, 325, 336, 361, 389, 417, 442, 479, 492, 525, 540, 548, 576, 591, 607, 624, 639, 644, 648, 662, 732, 767, 773, 778, 807, 816, 840, 848, 866, 880, 889, 909, 914, 930, 943, 968, 974, 997, 1010, 1032, 1041, 1062, 1068, 1074, 1081, 1091, 1113, 1140, 1155, 1160, 1176, 1184, 1185, 1211, 1221, 1235, 1240, 1268, 1271, 1299, 1304, 1306, 1314, 1337, 1340, 1349, 1361, 1370, 1381, 1388, 1396, 1411, 1412, 1413, 1430, 1460, 1473, 1476, 1492, 1493, 1500, 1503, 1508, 1515, 1521, 1567, 1591, 1672, 1699, 2967, 2978, 2983, 3005, 3013, 3015, 3025, 3046, 3050, 3076, 3078, 3092, 3096, 3098, 3174, 3185, 3200, 3273, 3284, 3507, 3519, 3679
Zero-point energy: 234.7 kcal/mol
Entropy at 298.15 K (vibrations below 60 cm^-1 counted as 60): 548.7 J/(mol K)
Rotational constants (GHz): 0.750, 0.142, 0.124

## C(=N\c1cccc2c[nH]cc12)/[C@@H]1CCC[C@H]2NCNC[C@@H]12, C17H22N4

43
C17H22N4
H 2.09 -1.17 -1.63
C 2.02 -0.08 -1.51
C -1.61 -3.50 4.01
H 2.52 3.55 -2.28
C 1.54 2.58 -0.77
N -0.70 -2.51 4.25
H 0.15 0.42 -2.43
N -0.70 2.98 -2.54
C -0.24 -0.79 -0.78
C -2.44 -2.54 0.05
H -1.77 1.74 -1.24
H -0.21 -1.75 -1.32
H -0.64 2.24 -3.22
C -0.51 -1.72 3.16
C 0.33 1.66 -0.67
H 3.66 2.25 -0.87
H -1.87 -4.22 4.76
C -3.14 -3.66 0.59
H -3.48 -4.93 2.28
N 1.68 2.98 -2.17
H 0.16 -0.88 3.17
H 0.36 4.63 -1.93
C 2.83 1.92 -0.25
C 0.53 0.33 -1.41
C -1.33 -2.22 2.16
C -2.02 -3.36 2.69
H 3.03 2.26 0.76
H 2.24 0.02 0.61
H -3.84 -4.18 -0.04
H -2.64 -2.22 -0.96
C -1.54 -1.83 0.81
H 1.33 3.46 -0.15
H 0.67 4.12 -3.60
C 0.51 3.76 -2.59
C -2.95 -4.08 1.88
H -1.15 3.23 -0.53
H 2.46 0.38 -2.40
H 3.77 -0.03 -0.25
H 0.15 1.44 0.38
H -0.25 -2.37 5.13
N -0.85 -0.69 0.33
C 2.76 0.39 -0.28
C -0.90 2.40 -1.21

Vibrational wavenumbers, cm⁻¹: 13, 28, 56, 64, 110, 124, 138, 192, 202, 233, 248, 284, 307, 312, 325, 368, 383, 425, 450, 485, 500, 518, 548, 566, 575, 604, 616, 637, 646, 653, 661, 691, 731, 753, 770, 786, 803, 806, 850, 858, 868, 874, 884, 903, 914, 933, 956, 964, 968, 982, 1012, 1027, 1041, 1050, 1065, 1083, 1085, 1094, 1100, 1140, 1150, 1156, 1163, 1177, 1184, 1203, 1222, 1236, 1258, 1270, 1282, 1295, 1302, 1306, 1314, 1330, 1358, 1361, 1369, 1373, 1378, 1384, 1394, 1399, 1411, 1412, 1428, 1460, 1466, 1476, 1487, 1490, 1495, 1500, 1501, 1506, 1510, 1568, 1592, 1672, 1697, 2917, 2954, 3005, 3017, 3026, 3028, 3032, 3039, 3062, 3076, 3085, 3092, 3096, 3096, 3176, 3187, 3201, 3273, 3281, 3498, 3520, 3676
Zero-point energy: 234.6 kcal/mol
Entropy at 298.15 K (vibrations below 60 cm^-1 counted as 60): 552.6 J/(mol K)
Rotational constants (GHz): 0.681, 0.154, 0.141

## C(=N/c1cccc2ccccc12)/[C@@H]1CCSCC[C@H]2CC[C@@H]21, C20H23NS

45
C20H23NS
C -4.06 2.67 0.74
H 1.19 -2.86 -3.06
C -3.70 1.34 0.40
H 0.65 -1.86 1.65
C 1.66 0.98 1.23
H -0.39 -0.30 -0.80
H -5.18 1.11 -1.15
C 0.80 -2.07 -1.12
H -4.51 -1.21 -1.69
C 3.03 -0.36 0.20
H 1.64 0.84 -0.93
H 3.69 1.66 0.73
C 1.02 -1.88 -2.61
H -2.65 -2.29 -0.46
H 4.61 -1.39 -2.75
H 3.69 0.59 2.15
C 3.19 0.81 1.21
H -3.69 4.37 1.97
C -2.94 -1.28 -0.22
C -2.36 2.73 2.44
H 5.02 -0.69 -0.50
H 0.13 -1.45 -3.07
C 4.05 -0.41 -0.92
C 0.43 -0.83 -0.29
C 3.75 -1.34 -2.09
H -1.19 0.97 2.69
H -1.85 3.27 3.23
C -2.64 0.73 1.12
H 1.22 0.45 2.07
H 1.26 1.99 1.21
H -0.01 -2.80 -1.02
H -4.87 3.14 0.19
C -3.41 3.35 1.73
H 1.68 -2.55 -0.67
H 3.55 -2.36 -1.76
H 4.17 0.60 -1.32
C -4.37 0.63 -0.62
N -1.25 -1.24 1.52
S 2.37 -0.78 -3.12
C -4.00 -0.66 -0.92
C -2.26 -0.60 0.77
C -0.08 -1.33 1.03
H 3.00 -1.31 0.74
C -1.98 1.45 2.14
C 1.59 0.16 -0.08

Vibrational wavenumbers, cm⁻¹: 12, 21, 34, 57, 90, 122, 128, 140, 171, 189, 207, 211, 259, 275, 291, 305, 355, 386, 400, 424, 452, 458, 470, 481, 500, 520, 549, 572, 607, 612, 649, 660, 690, 710, 721, 744, 764, 782, 790, 803, 815, 842, 858, 875, 880, 899, 906, 908, 946, 959, 973, 975, 982, 995, 998, 1016, 1032, 1035, 1054, 1058, 1075, 1088, 1091, 1114, 1131, 1150, 1160, 1171, 1178, 1182, 1207, 1224, 1230, 1237, 1247, 1255, 1265, 1268, 1278, 1286, 1287, 1303, 1320, 1326, 1343, 1360, 1366, 1381, 1396, 1410, 1411, 1412, 1436, 1467, 1471, 1474, 1480, 1488, 1493, 1493, 1509, 1549, 1624, 1633, 1670, 1709, 3009, 3017, 3020, 3042, 3048, 3051, 3056, 3061, 3064, 3066, 3075, 3088, 3094, 3104, 3111, 3127, 3175, 3176, 3185, 3186, 3200, 3200, 3209
Zero-point energy: 241.1 kcal/mol
Entropy at 298.15 K (vibrations below 60 cm^-1 counted as 60): 584.2 J/(mol K)
Rotational constants (GHz): 0.463, 0.162, 0.140

## C(=N\c1cccc2ccccc12)/c1nc[nH]n1, C13H10N4

27
C13H10N4
H -0.24 -0.79 1.90
H 6.28 0.37 -0.21
H 1.88 0.09 -1.60
H -2.08 -2.03 3.00
H -4.31 -2.17 1.91
C -3.73 -1.01 0.23
C 1.92 0.36 -0.54
H -3.90 0.32 -2.11
C -3.51 -1.63 1.43
H 5.50 0.92 2.18
H -4.70 -1.06 -0.25
C -1.42 -0.22 0.19
C 3.26 0.47 0.03
N 0.87 0.55 0.17
C -1.22 -0.86 1.44
C -0.62 1.12 -1.67
C -0.38 0.48 -0.48
C -2.24 -1.55 2.04
N 4.31 0.27 -0.75
C -2.92 0.37 -1.66
N 3.55 0.76 1.33
C -2.70 -0.29 -0.42
H 0.17 1.69 -2.14
H -2.07 1.58 -3.20
C 4.86 0.74 1.34
C -1.90 1.06 -2.26
N 5.33 0.45 0.11

Vibrational wavenumbers, cm⁻¹: 36, 51, 62, 121, 145, 182, 198, 257, 284, 366, 401, 441, 474, 481, 517, 555, 560, 585, 605, 654, 680, 725, 743, 760, 789, 802, 808, 851, 876, 884, 896, 911, 976, 984, 988, 994, 1003, 1003, 1035, 1061, 1098, 1113, 1161, 1167, 1171, 1187, 1231, 1254, 1293, 1302, 1338, 1370, 1384, 1414, 1422, 1470, 1477, 1488, 1506, 1539, 1550, 1622, 1633, 1672, 1700, 3064, 3174, 3178, 3186, 3187, 3200, 3202, 3212, 3269, 3674
Zero-point energy: 131.0 kcal/mol
Entropy at 298.15 K (vibrations below 60 cm^-1 counted as 60): 473.1 J/(mol K)
Rotational constants (GHz): 1.148, 0.234, 0.199